**Heats of reaction (calculated, gas phase, 298.15 K, ±3 kJ/mol)**

reaction	type	heat of reaction (kJ/mol)	Gibbs energy of reaction (kJ/mol)	log10 K
NC(=O)c1ccnc(Br)c1 + nitric acid, O[N+](=O)[O-] → NC(=O)c1cc(Br)ncc1[N+](=O)[O-] + water, O	nitration of the aromatic ring with nitric acid	-92	-87	15.2
NC(=O)c1ccnc(Br)c1 + chlorine, ClCl → NC(=O)c1cc(Cl)nc(Br)c1 + hydrogen chloride, Cl	chlorination of the aromatic ring	-122	-120	21.1
NC(=O)c1ccnc(Br)c1 + nitric acid, O[N+](=O)[O-] → NC(=O)c1ccnc(Br)c1[N+](=O)[O-] + water, O	nitration of the aromatic ring with nitric acid	-85	-78	13.7
NC(=O)c1ccnc(Br)c1 + chlorine, ClCl → NC(=O)c1cc(Br)ncc1Cl + hydrogen chloride, Cl	chlorination of the aromatic ring	-107	-105	18.3